Bond strengths (computed, gas phase, 298.15 K, ±0.02 eV)

FC(F)(F)C1CCCS1

bond,radicals formed,bond dissociation enthalpy (eV)
C-F,[F] + F[C](F)C1CCCS1,5.472
C-C,F[C](F)F + [CH]1CCCS1,3.939
C-H,FC(F)(F)[C]1CCCS1 + [H],3.962
C-H,FC(F)(F)C1[CH]CCS1 + [H],4.269
C-H,FC(F)(F)C1C[CH]CS1 + [H],4.271
C-H,FC(F)(F)C1CC[CH]S1 + [H],4.007

FC(F)(F)C1CCON1

bond,radicals formed,bond dissociation enthalpy (eV)
C-F,[F] + F[C](F)C1CCON1,5.533
C-C,F[C](F)F + [CH]1CCON1,4.104
C-H,FC(F)(F)[C]1CCON1 + [H],4.119
C-H,FC(F)(F)C1[CH]CON1 + [H],4.343
C-H,FC(F)(F)C1C[CH]ON1 + [H],4.137
N-H,FC(F)(F)C1CCO[N]1 + [H],3.479

FC(F)(F)C1CCSN1

bond,radicals formed,bond dissociation enthalpy (eV)
C-F,[F] + F[C](F)C1CCSN1,5.516
C-C,F[C](F)F + [CH]1CCSN1,4.073
C-H,FC(F)(F)[C]1CCSN1 + [H],4.052
C-H,FC(F)(F)C1[CH]CSN1 + [H],4.288
C-H,FC(F)(F)C1C[CH]SN1 + [H],3.983
N-H,FC(F)(F)C1CCS[N]1 + [H],3.406

FC(F)(F)C1CNC1

bond,radicals formed,bond dissociation enthalpy (eV)
C-F,[F] + F[C](F)C1CNC1,5.512
C-C,F[C](F)F + [CH]1CNC1,4.449
C-H,FC(F)(F)[C]1CNC1 + [H],4.461
C-H,FC(F)(F)C1[CH]NC1 + [H],4.082
N-H,FC(F)(F)C1C[N]C1 + [H],4.092

FC(F)(F)C1COCS1

bond,radicals formed,bond dissociation enthalpy (eV)
C-F,[F] + F[C](F)C1COCS1,5.464
C-C,F[C](F)F + [CH]1COCS1,3.924
C-H,FC(F)(F)[C]1COCS1 + [H],4.029
C-H,FC(F)(F)C1[CH]OCS1 + [H],4.097
C-H,FC(F)(F)C1CO[CH]S1 + [H],3.985

FC(F)(F)C1NCCN1

bond,radicals formed,bond dissociation enthalpy (eV)
C-F,[F] + F[C](F)C1NCCN1,5.544
C-C,F[C](F)F + [CH]1NCCN1,4.018
C-H,FC(F)(F)[C]1NCCN1 + [H],3.855
N-H,FC(F)(F)C1[N]CCN1 + [H],4.091
C-H,FC(F)(F)C1N[CH]CN1 + [H],4.009

FC(F)(F)CC1CCC1

bond,radicals formed,bond dissociation enthalpy (eV)
C-F,[F] + F[C](F)CC1CCC1,5.543
C-C,F[C](F)F + [CH2]C1CCC1,4.374
C-C,[CH2]C(F)(F)F + [CH]1CCC1,4.081
C-H,FC(F)(F)[CH]C1CCC1 + [H],4.391
C-H,FC(F)(F)C[C]1CCC1 + [H],4.279
C-H,FC(F)(F)CC1[CH]CC1 + [H],4.365
C-H,FC(F)(F)CC1C[CH]C1 + [H],4.353

FC(F)(F)N1CCCN1

bond,radicals formed,bond dissociation enthalpy (eV)
C-F,[F] + F[C](F)N1CCCN1,5.462
C-N,F[C](F)F + C1C[N]NC1,3.367
C-H,FC(F)(F)N1[CH]CCN1 + [H],4.195
C-H,FC(F)(F)N1C[CH]CN1 + [H],4.268
C-H,FC(F)(F)N1CC[CH]N1 + [H],4.134
N-H,FC(F)(F)N1CCC[N]1 + [H],3.489